Electron affinities of radicals, calculated (gas phase, 298.15 K, from a machine-learned potential, ±0.02 eV)

| radical | anion | electron affinity (eV) |
| --- | --- | --- |
| CN(CS)C(=O)[CH]N | CN(CS)C(=O)[CH-]N | 1.203 |
| [NH]CCOC=O | [NH-]CCOC=O | 1.271 |
| CC(=O)OCC(=O)[CH]S | CC(=O)OCC(=O)[CH-]S | 2.013 |
| CC(=O)O[CH]C(=O)CS | CC(=O)O[CH-]C(=O)CS | 2.258 |
| [CH2]C(=O)OCC(=O)CS | [CH2-]C(=O)OCC(=O)CS | 2.387 |
| N#Cn1nnnc1CCC1SCCCOC2c3cnccc3[N]C12 | N#Cn1nnnc1CCC1SCCCOC2c3cnccc3[N-]C12 | 2.612 |
| CC(=O)OCC(=O)C[S] | CC(=O)OCC(=O)C[S-] | 2.685 |
| CN(C[S])C(=O)CN | CN(C[S-])C(=O)CN | 2.709 |
| [CH2]S(=O)(=O)CS(=O)(=O)NCC(C)C | [CH2-]S(=O)(=O)CS(=O)(=O)NCC(C)C | 2.856 |
| CC(C)CNS(=O)(=O)[CH]S(C)(=O)=O | CC(C)CNS(=O)(=O)[CH-]S(C)(=O)=O | 3.441 |
| CC(C)C[N]S(=O)(=O)CS(C)(=O)=O | CC(C)C[N-]S(=O)(=O)CS(C)(=O)=O | 3.603 |